## Conformers (calculated, gas phase, atoms numbered as in the SMILES, hydrogens last, from a machine-learned potential, ±0.1 kcal/mol)

### C=C[C@H](C#N)C[C@H](C=C)c1ccc(N)cc1

| conformer | shape | ΔE (kcal/mol) |
| --- | --- | --- |
| 1 | C1-C2-C3-C4 4°; C2-C3-C6-C7 -177°; C3-C6-C7-C8 -180°; C6-C7-C8-C9 -3°; C6-C7-C10-C11 -106° | 0.00 |
| 2 | C1-C2-C3-C4 -125°; C2-C3-C6-C7 180°; C3-C6-C7-C8 -180°; C6-C7-C8-C9 -3°; C6-C7-C10-C11 -106° | 0.52 |
| 3 | C1-C2-C3-C4 -124°; C2-C3-C6-C7 180°; C3-C6-C7-C8 -176°; C6-C7-C8-C9 -131°; C6-C7-C10-C11 59° | 0.89 |
| 4 | C1-C2-C3-C4 -120°; C2-C3-C6-C7 -67°; C3-C6-C7-C8 -65°; C6-C7-C8-C9 116°; C6-C7-C10-C11 -126° | 1.99 |
| 5 | C1-C2-C3-C4 1°; C2-C3-C6-C7 55°; C3-C6-C7-C8 -174°; C6-C7-C8-C9 -4°; C6-C7-C10-C11 -112° | 2.27 |

### C=C[C@H](C#N)C[C@@H](C=C)c1ccc(N)cc1

| conformer | shape | ΔE (kcal/mol) |
| --- | --- | --- |
| 1 | C1-C2-C3-C4 4°; C2-C3-C6-C7 -174°; C3-C6-C7-C8 64°; C6-C7-C8-C9 -112°; C6-C7-C10-C11 127° | 0.00 |
| 2 | C1-C2-C3-C4 -119°; C2-C3-C6-C7 -64°; C3-C6-C7-C8 178°; C6-C7-C8-C9 4°; C6-C7-C10-C11 118° | 0.03 |
| 3 | C1-C2-C3-C4 -123°; C2-C3-C6-C7 -65°; C3-C6-C7-C8 179°; C6-C7-C8-C9 -114°; C6-C7-C10-C11 -54° | 0.21 |
| 4 | C1-C2-C3-C4 10°; C2-C3-C6-C7 -60°; C3-C6-C7-C8 -179°; C6-C7-C8-C9 2°; C6-C7-C10-C11 -64° | 0.38 |
| 5 | C1-C2-C3-C4 4°; C2-C3-C6-C7 -173°; C3-C6-C7-C8 68°; C6-C7-C8-C9 14°; C6-C7-C10-C11 97° | 0.54 |

### C=C[C@H](C#N)C[C@H](C=C)c1ccccc1

| conformer | shape | ΔE (kcal/mol) |
| --- | --- | --- |
| 1 | C1-C2-C3-C4 4°; C2-C3-C6-C7 -177°; C3-C6-C7-C8 -179°; C6-C7-C8-C9 -3°; C6-C7-C10-C11 -106° | 0.00 |
| 2 | C1-C2-C3-C4 -125°; C2-C3-C6-C7 180°; C3-C6-C7-C8 180°; C6-C7-C8-C9 112°; C6-C7-C10-C11 -115° | 0.89 |
| 3 | C1-C2-C3-C4 -120°; C2-C3-C6-C7 -66°; C3-C6-C7-C8 -64°; C6-C7-C8-C9 118°; C6-C7-C10-C11 -117° | 1.83 |
| 4 | C1-C2-C3-C4 -126°; C2-C3-C6-C7 -70°; C3-C6-C7-C8 -69°; C6-C7-C8-C9 -13°; C6-C7-C10-C11 74° | 2.37 |
| 5 | C1-C2-C3-C4 3°; C2-C3-C6-C7 54°; C3-C6-C7-C8 -168°; C6-C7-C8-C9 -132°; C6-C7-C10-C11 59° | 2.80 |

### C=C[C@H](C#N)C[C@@H](C=C)c1ccccc1

| conformer | shape | ΔE (kcal/mol) |
| --- | --- | --- |
| 1 | C1-C2-C3-C4 4°; C2-C3-C6-C7 -177°; C3-C6-C7-C8 61°; C6-C7-C8-C9 -111°; C6-C7-C10-C11 -62° | 0.00 |
| 2 | C1-C2-C3-C4 -119°; C2-C3-C6-C7 -64°; C3-C6-C7-C8 178°; C6-C7-C8-C9 3°; C6-C7-C10-C11 117° | 0.36 |
| 3 | C1-C2-C3-C4 -124°; C2-C3-C6-C7 179°; C3-C6-C7-C8 60°; C6-C7-C8-C9 -111°; C6-C7-C10-C11 119° | 0.59 |
| 4 | C1-C2-C3-C4 10°; C2-C3-C6-C7 -59°; C3-C6-C7-C8 -177°; C6-C7-C8-C9 -114°; C6-C7-C10-C11 -55° | 0.76 |
| 5 | C1-C2-C3-C4 -124°; C2-C3-C6-C7 -174°; C3-C6-C7-C8 69°; C6-C7-C8-C9 13°; C6-C7-C10-C11 -79° | 1.25 |

### C=C[C@H](C#N)C[C@@H](C=C)c1ccco1

| conformer | shape | ΔE (kcal/mol) |
| --- | --- | --- |
| 1 | C1-C2-C3-C4 -124°; C2-C3-C6-C7 179°; C3-C6-C7-C8 61°; C6-C7-C8-C9 -112°; C6-C7-C10-C11 121° | 0.00 |
| 2 | C1-C2-C3-C4 -122°; C2-C3-C6-C7 179°; C3-C6-C7-C8 62°; C6-C7-C8-C9 -115°; C6-C7-C10-C11 -129° | 0.08 |
| 3 | C1-C2-C3-C4 127°; C2-C3-C6-C7 -180°; C3-C6-C7-C8 61°; C6-C7-C8-C9 -115°; C6-C7-C10-C11 -131° | 0.70 |
| 4 | C1-C2-C3-C4 4°; C2-C3-C6-C7 -168°; C3-C6-C7-C8 -76°; C6-C7-C8-C9 -112°; C6-C7-C10-C11 -124° | 0.85 |
| 5 | C1-C2-C3-C4 -128°; C2-C3-C6-C7 -69°; C3-C6-C7-C8 173°; C6-C7-C8-C9 5°; C6-C7-C10-C11 -89° | 0.88 |

### C=C[C@H](C#N)C[C@@H](C=C)c1cccs1

| conformer | shape | ΔE (kcal/mol) |
| --- | --- | --- |
| 1 | C1-C2-C3-C4 -121°; C2-C3-C6-C7 -64°; C3-C6-C7-C8 178°; C6-C7-C8-C9 -115°; C6-C7-C10-C11 123° | 0.00 |
| 2 | C1-C2-C3-C4 -123°; C2-C3-C6-C7 179°; C3-C6-C7-C8 61°; C6-C7-C8-C9 -112°; C6-C7-C10-C11 119° | 0.20 |
| 3 | C1-C2-C3-C4 5°; C2-C3-C6-C7 -179°; C3-C6-C7-C8 60°; C6-C7-C8-C9 -113°; C6-C7-C10-C11 -62° | 0.24 |
| 4 | C1-C2-C3-C4 11°; C2-C3-C6-C7 -61°; C3-C6-C7-C8 -180°; C6-C7-C8-C9 1°; C6-C7-C10-C11 -66° | 0.83 |
| 5 | C1-C2-C3-C4 -123°; C2-C3-C6-C7 179°; C3-C6-C7-C8 60°; C6-C7-C8-C9 -111°; C6-C7-C10-C11 -63° | 0.83 |